# Computed electron affinities of radicals (gas phase, 298.15 K, machine-learned potential, ±0.6 kcal/mol)

radical: anion | electron affinity (kcal/mol)
- [NH]C(=O)C(Br)NC(=O)c1ccccc1: [NH-]C(=O)C(Br)NC(=O)c1ccccc1 | 85.9
- NC(=O)[C](Br)NC(=O)c1ccccc1: NC(=O)[C-](Br)NC(=O)c1ccccc1 | 47.1
- NC(=O)C(Br)[N]C(=O)c1ccccc1: NC(=O)C(Br)[N-]C(=O)c1ccccc1 | 89.6
- [NH]C(=O)C(C=O)NC(=O)c1ccccc1: [NH-]C(=O)C(C=O)NC(=O)c1ccccc1 | 87.2
- NC(=O)[C](C=O)NC(=O)c1ccccc1: NC(=O)[C-](C=O)NC(=O)c1ccccc1 | 60.4
- NC(=O)C(C=O)[N]C(=O)c1ccccc1: NC(=O)C(C=O)[N-]C(=O)c1ccccc1 | 88.3
- [NH]C(=O)C(Cl)NC(=O)c1ccccc1: [NH-]C(=O)C(Cl)NC(=O)c1ccccc1 | 86.0
- NC(=O)[C](Cl)NC(=O)c1ccccc1: NC(=O)[C-](Cl)NC(=O)c1ccccc1 | 47.0
- NC(=O)C(Cl)[N]C(=O)c1ccccc1: NC(=O)C(Cl)[N-]C(=O)c1ccccc1 | 87.5
- NC(=O)[C](NC(=O)c1ccccc1)C(=O)O: NC(=O)[C-](NC(=O)c1ccccc1)C(=O)O | 64.6
- NC(=O)C([N]C(=O)c1ccccc1)C(=O)O: NC(=O)C([N-]C(=O)c1ccccc1)C(=O)O | 91.5
- NC(=O)C(NC(=O)c1ccccc1)C([O])=O: NC(=O)C(NC(=O)c1ccccc1)C(=O)[O-] | 102.9
- [NH]C(=O)C(NC(=O)c1ccccc1)C(N)=O: [NH-]C(=O)C(NC(=O)c1ccccc1)C(N)=O | 86.7
- NC(=O)[C](NC(=O)c1ccccc1)C(N)=O: NC(=O)[C-](NC(=O)c1ccccc1)C(N)=O | 57.3
- NC(=O)C([N]C(=O)c1ccccc1)C(N)=O: NC(=O)C([N-]C(=O)c1ccccc1)C(N)=O | 85.9
- [NH]C(=O)C(NC(=O)c1ccccc1)C1CC1: [NH-]C(=O)C(NC(=O)c1ccccc1)C1CC1 | 81.7
- NC(=O)[C](NC(=O)c1ccccc1)C1CC1: NC(=O)[C-](NC(=O)c1ccccc1)C1CC1 | 38.5
- NC(=O)C([N]C(=O)c1ccccc1)C1CC1: NC(=O)C([N-]C(=O)c1ccccc1)C1CC1 | 80.9
- [NH]C(=O)C(O)NC(=O)c1ccccc1: [NH-]C(=O)C(O)NC(=O)c1ccccc1 | 79.8
- NC(=O)[C](O)NC(=O)c1ccccc1: NC(=O)[C-](O)NC(=O)c1ccccc1 | 29.5
- NC(=O)C([O])NC(=O)c1ccccc1: NC(=O)C([O-])NC(=O)c1ccccc1 | 69.9
- NC(=O)C(O)[N]C(=O)c1ccccc1: NC(=O)C(O)[N-]C(=O)c1ccccc1 | 83.8
- [NH]C(=O)C(S)NC(=O)c1ccccc1: [NH-]C(=O)C(S)NC(=O)c1ccccc1 | 84.5
- NC(=O)[C](S)NC(=O)c1ccccc1: NC(=O)[C-](S)NC(=O)c1ccccc1 | 42.0
- NC(=O)C([S])NC(=O)c1ccccc1: NC(=O)C([S-])NC(=O)c1ccccc1 | 67.5
- NC(=O)C(S)[N]C(=O)c1ccccc1: NC(=O)C(S)[N-]C(=O)c1ccccc1 | 85.1